Enthalpies of homolysis (computed, isolated molecules, 298.15 K, ±0.5 kcal/mol):

COC(=O)CCc1cccc(C=O)c1

bond,radicals formed,enthalpy of homolysis (kcal/mol)
C-H,COC(=O)CCc1cc[c]c(C=O)c1 + hydrogen atom ([H]),113.6
C-H,COC(=O)CCc1[c]c(C=O)ccc1 + hydrogen atom ([H]),113.2
C-H,COC(=O)CCc1c[c]cc(C=O)c1 + hydrogen atom ([H]),112.8
C-H,COC(=O)CCc1[c]ccc(C=O)c1 + hydrogen atom ([H]),112.5
C-C,[CH2]CC(=O)OC + O=Cc1c[c]ccc1,103.9
C-O,methoxy radical (C[O]) + O=[C]CCc1cccc(C=O)c1,101.0
C-H,[CH2]OC(=O)CCc1cccc(C=O)c1 + hydrogen atom ([H]),99.7
C-C,COC(=O)CCc1c[c]ccc1 + formyl radical ([CH]=O),99.4
C-C,CO[C]=O + [CH2]Cc1cccc(C=O)c1,95.0
C-H,COC(=O)[CH]Cc1cccc(C=O)c1 + hydrogen atom ([H]),94.6
C-H,COC(=O)CCc1cccc([C]=O)c1 + hydrogen atom ([H]),91.0
C-H,COC(=O)C[CH]c1cccc(C=O)c1 + hydrogen atom ([H]),89.7
C-O,methyl radical ([CH3]) + [O]C(=O)CCc1cccc(C=O)c1,88.3
C-C,[CH2]C(=O)OC + [CH2]c1cccc(C=O)c1,74.9

C=CCCCCCC=O

bond,radicals formed,enthalpy of homolysis (kcal/mol)
C-H,[CH]=CCCCCCC=O + hydrogen atom ([H]),111.2
C-H,C=[C]CCCCCC=O + hydrogen atom ([H]),107.6
C-C,vinyl radical ([CH]=C) + [CH2]CCCCC=O,100.3
C-H,C=CCCC[CH]CC=O + hydrogen atom ([H]),99.0
C-H,C=CC[CH]CCCC=O + hydrogen atom ([H]),99.0
C-H,C=CCC[CH]CCC=O + hydrogen atom ([H]),98.7
C-H,C=CCCCC[CH]C=O + hydrogen atom ([H]),90.6
C-C,[CH2]CC=C + [CH2]CCC=O,89.2
C-H,C=CCCCCC[C]=O + hydrogen atom ([H]),89.1
C-C,[CH2]CCC=C + [CH2]CC=O,89.0
C-H,C=C[CH]CCCCC=O + hydrogen atom ([H]),86.2
C-C,[CH2]CCCCC=C + formyl radical ([CH]=O),83.8
C-C,[CH2]CCCC=C + [CH2]C=O,82.6
C-C,allyl radical ([CH2]C=C) + [CH2]CCCC=O,74.6